Calculated positions (Å), displacements from the relaxed shape (Å), forces (eV/Å, ±0.009) and work on the way back, half of force times distance (eV), distorted molecules. Atoms in the order of the SMILES, hydrogens last

C=C[C@H]([SiH3])S/C=C/Cc1ccccc1

atom,x (Å),y (Å),z (Å),dx (Å),dy (Å),dz (Å),Fx (eV/Å),Fy (eV/Å),Fz (eV/Å),work (eV)
C1,1.97,1.65,-0.21,0.00,0.00,0.00,0.02,0.01,0.02,0.00
C2,2.47,0.50,-0.67,0.00,0.00,0.00,-0.14,-0.27,-0.10,0.00
C3,2.72,-0.70,0.17,0.00,0.00,0.00,1.28,0.12,0.00,0.00
Si4,4.54,-1.21,0.11,0.00,0.00,0.00,0.47,0.52,0.24,0.00
S5,2.05,-2.25,-0.44,0.32,-0.13,-0.05,-4.26,1.69,0.64,0.81
C6,0.12,-1.48,-0.13,0.00,0.00,0.00,1.41,-1.69,-0.53,0.00
C7,-0.93,-2.25,0.19,0.00,0.00,0.00,0.70,-0.13,-0.16,0.00
C8,-2.34,-1.73,0.32,0.00,0.00,0.00,-0.02,0.10,0.13,0.00
C9,-2.45,-0.24,0.17,0.00,0.00,0.00,0.00,0.06,-0.02,0.00
C10,-2.29,0.60,1.27,0.00,0.00,0.00,0.01,-0.01,0.00,0.00
C11,-2.33,1.98,1.12,0.00,0.00,0.00,-0.01,0.03,-0.02,0.00
C12,-2.54,2.54,-0.13,0.00,0.00,0.00,0.01,-0.04,0.00,0.00
C13,-2.70,1.71,-1.24,0.00,0.00,0.00,-0.01,0.01,-0.01,0.00
C14,-2.66,0.33,-1.09,0.00,0.00,0.00,0.01,-0.01,0.04,0.00
H15,1.71,1.76,0.83,0.00,0.00,0.00,-0.02,0.00,0.01,0.00
H16,1.81,2.49,-0.86,0.00,0.00,0.00,0.03,-0.01,0.01,0.00
H17,2.70,0.40,-1.73,0.00,0.00,0.00,0.01,0.00,-0.01,0.00
H18,2.46,-0.50,1.21,0.00,0.00,0.00,-0.16,-0.26,-0.06,0.00
H19,4.93,-1.45,-1.29,0.00,0.00,0.00,-0.03,-0.01,0.00,0.00
H20,5.34,-0.10,0.67,0.00,0.00,0.00,0.14,-0.02,0.00,0.00
H21,4.75,-2.43,0.91,0.00,0.00,0.00,-0.01,0.01,-0.01,0.00
H22,0.01,-0.42,-0.31,0.00,0.00,0.00,0.58,-0.07,-0.12,0.00
H23,-0.78,-3.31,0.37,0.00,0.00,0.00,-0.05,-0.01,-0.05,0.00
H24,-2.96,-2.23,-0.43,0.00,0.00,0.00,0.05,-0.02,0.00,0.00
H25,-2.73,-2.03,1.30,0.00,0.00,0.00,-0.01,0.00,0.01,0.00
H26,-2.12,0.16,2.25,0.00,0.00,0.00,0.00,0.00,0.00,0.00
H27,-2.21,2.62,1.99,0.00,0.00,0.00,0.00,0.00,0.01,0.00
H28,-2.57,3.62,-0.25,0.00,0.00,0.00,0.00,0.01,0.00,0.00
H29,-2.86,2.14,-2.22,0.00,0.00,0.00,0.00,0.00,0.01,0.00
H30,-2.78,-0.31,-1.95,0.00,0.00,0.00,0.00,0.00,-0.01,0.00

Sum of the work: 0.81 eV. Energy above the relaxed shape: 1.02 eV

O=C(O)N(S)OC(F)(F)F

atom,x (Å),y (Å),z (Å),dx (Å),dy (Å),dz (Å),Fx (eV/Å),Fy (eV/Å),Fz (eV/Å),work (eV)
O1,-1.79,-1.25,1.37,0.00,0.00,0.00,-0.01,-0.09,0.02,0.00
C2,-1.17,-0.39,0.82,0.00,0.00,0.00,-0.16,0.06,0.07,0.00
O3,-1.56,0.88,0.70,0.00,0.00,0.00,-3.00,0.35,1.43,0.00
N4,0.05,-0.62,0.17,0.00,0.00,0.00,0.02,0.02,-0.02,0.00
S5,0.93,-2.02,0.53,0.00,0.00,0.00,0.00,-0.01,0.00,0.00
O6,0.83,0.55,0.02,0.00,0.00,0.00,-0.01,0.00,0.00,0.00
C7,0.96,0.84,-1.32,0.00,0.00,0.00,-0.01,-0.02,0.01,0.00
F8,1.69,1.93,-1.38,0.00,0.00,0.00,0.01,0.03,0.00,0.00
F9,-0.21,1.07,-1.90,0.00,0.00,0.00,-0.01,0.01,-0.01,0.00
F10,1.56,-0.13,-1.98,0.00,0.00,0.00,0.01,-0.01,0.00,0.00
H11,-2.51,0.94,1.16,-0.09,0.00,0.04,3.16,-0.34,-1.51,0.17
H12,1.13,-1.79,1.84,0.00,0.00,0.00,0.00,0.00,0.01,0.00

Sum of the work: 0.17 eV. Energy above the relaxed shape: 0.19 eV

OB(O)COC(=S)Cc1ccc(Cl)cc1

atom,x (Å),y (Å),z (Å),dx (Å),dy (Å),dz (Å),Fx (eV/Å),Fy (eV/Å),Fz (eV/Å),work (eV)
O1,0.07,0.11,2.25,-0.09,-0.01,0.03,0.37,3.03,-2.43,0.07
B2,0.05,-1.13,2.57,-0.01,0.05,-0.02,-0.39,-4.69,2.10,0.14
O3,-0.07,-1.59,3.90,0.04,-0.09,0.01,0.02,3.74,-0.04,0.17
C4,0.19,-2.37,1.59,-0.05,0.03,0.01,1.69,-2.47,0.04,0.08
O5,0.14,-1.98,0.22,-0.01,-0.01,0.02,-0.83,0.03,0.02,0.00
C6,-1.10,-1.65,-0.20,-0.05,-0.04,0.06,3.94,1.36,-3.52,0.23
S7,-2.45,-1.68,0.54,0.00,0.02,-0.03,-3.29,-0.39,2.12,0.04
C8,-0.92,-0.99,-1.60,-0.02,0.03,0.03,0.80,-2.34,-0.35,0.05
C9,-0.19,0.30,-1.50,0.07,-0.04,0.00,-3.25,1.96,1.12,0.15
C10,-0.99,1.37,-1.01,0.00,-0.04,-0.03,4.13,2.76,-0.16,0.05
C11,-0.38,2.71,-0.81,0.01,0.05,-0.02,1.21,-7.67,-1.83,0.17
C12,0.97,2.77,-1.06,0.03,-0.06,0.07,-0.89,2.84,-0.14,0.10
Cl13,1.65,4.41,-0.88,-0.04,0.04,0.01,0.16,-0.85,-0.01,0.02
C14,1.68,1.78,-1.65,-0.01,0.00,0.00,2.19,-0.86,-0.35,0.01
C15,1.10,0.52,-1.86,0.02,-0.02,-0.03,-0.18,1.94,0.83,0.03
H16,0.18,0.25,1.26,-0.09,-0.01,-0.01,-0.22,-0.03,1.62,0.00
H17,-0.12,-0.71,4.42,0.05,0.01,-0.03,0.09,-2.41,-0.76,0.00
H18,-0.58,-3.22,1.74,-0.10,-0.03,-0.03,1.29,1.44,0.14,0.09
H19,1.28,-2.86,1.67,0.03,-0.04,0.01,-2.33,0.98,0.11,0.05
H20,-1.90,-0.95,-2.05,-0.02,-0.01,0.04,-0.14,0.49,-0.06,0.00
H21,-0.30,-1.65,-2.24,-0.03,0.02,0.00,-0.41,0.05,0.52,-0.01
H22,-1.97,1.27,-0.68,0.05,0.00,0.02,-1.83,-0.53,0.25,0.04
H23,-0.90,3.46,-0.46,0.05,-0.02,-0.08,-2.60,3.86,1.77,0.17
H24,2.75,1.99,-1.87,0.02,0.06,0.04,-1.03,-0.45,0.03,0.02
H25,1.65,-0.25,-2.24,-0.01,0.03,-0.01,1.51,-1.79,-1.02,0.03

Sum of the work: 1.71 eV. Energy above the relaxed shape: 1.76 eV

Cc1ccnc(O)c1

atom,x (Å),y (Å),z (Å),dx (Å),dy (Å),dz (Å),Fx (eV/Å),Fy (eV/Å),Fz (eV/Å),work (eV)
C1,-1.36,1.72,-0.22,0.02,-0.03,-0.02,-1.42,1.42,0.37,0.04
C2,-0.41,0.63,-0.10,-0.03,0.00,0.02,2.14,-1.53,-0.64,0.04
C3,0.84,0.65,-0.83,0.01,-0.03,-0.01,-1.46,0.68,0.55,0.02
C4,1.70,-0.40,-0.74,0.00,-0.01,-0.02,1.29,-0.61,-0.15,0.00
N5,1.48,-1.50,0.01,0.03,-0.01,0.00,-0.64,0.22,0.04,0.01
C6,0.32,-1.52,0.67,0.01,0.00,0.01,-0.06,0.53,-0.16,0.00
O7,0.04,-2.59,1.41,0.00,0.03,0.01,1.95,-2.24,-0.06,0.03
C8,-0.66,-0.50,0.66,-0.01,0.00,0.02,0.22,0.29,-0.22,0.00
H9,-0.90,2.71,-0.34,-0.03,0.01,0.02,0.03,-0.36,-0.06,0.00
H10,-1.98,1.78,0.69,-0.01,-0.04,-0.01,0.14,0.00,-0.28,0.00
H11,-2.07,1.59,-1.05,-0.01,0.00,-0.01,0.32,-0.08,0.12,0.00
H12,1.08,1.53,-1.41,0.00,0.00,0.01,0.08,-0.06,-0.10,0.00
H13,2.69,-0.40,-1.27,0.05,-0.02,-0.02,-1.04,0.13,0.44,0.03
H14,0.82,-3.24,1.27,0.01,-0.05,-0.03,-1.95,1.72,0.35,0.06
H15,-1.57,-0.59,1.25,-0.02,0.02,0.03,0.40,-0.12,-0.19,0.01

Sum of the work: 0.25 eV. Energy above the relaxed shape: 0.24 eV

CC(=O)O[C@H]1CC[C@H](C#N)C1=O

atom,x (Å),y (Å),z (Å),dx (Å),dy (Å),dz (Å),Fx (eV/Å),Fy (eV/Å),Fz (eV/Å),work (eV)
C1,-1.42,-3.09,0.83,-0.15,0.04,-0.03,13.34,2.05,2.48,1.00
C2,-0.57,-1.75,0.42,0.01,0.11,-0.10,1.42,-1.49,2.48,0.20
O3,0.75,-1.72,0.46,0.14,-0.02,0.05,-7.10,1.06,-0.81,0.53
O4,-1.62,-0.74,0.38,-0.16,0.12,0.06,4.20,0.49,-1.54,0.35
C5,-1.05,0.62,-0.12,-0.15,0.23,-0.07,9.55,-8.35,5.53,1.87
C6,-0.25,1.28,0.93,-0.10,0.13,-0.11,2.54,0.17,3.13,0.29
C7,0.87,2.10,0.11,0.06,0.05,-0.14,0.71,0.91,7.22,0.46
C8,1.41,1.20,-0.82,0.10,0.06,0.06,-5.52,2.03,-7.86,0.45
C9,1.78,1.91,-2.17,-0.08,0.06,-0.14,-13.59,-17.65,24.78,1.72
N10,2.25,2.43,-2.88,-0.04,-0.01,0.05,13.98,16.08,-22.31,0.92
C11,0.17,0.28,-1.07,0.08,0.00,0.15,-3.94,-2.23,-7.02,0.68
O12,-0.11,-0.42,-2.13,-0.01,-0.08,0.10,2.06,2.98,4.83,-0.11
H13,-0.50,-3.82,1.15,0.03,0.09,0.14,-2.26,1.06,-1.68,0.10
H14,-1.99,-3.32,0.16,-0.04,0.09,0.10,-6.13,-2.90,-7.11,0.36
H15,-1.76,-2.98,1.72,0.10,0.02,-0.05,-3.05,1.44,5.40,0.27
H16,-1.73,1.05,-0.53,0.01,0.07,-0.12,-7.64,4.87,-4.54,-0.40
H17,-0.81,1.68,1.82,0.01,-0.03,0.13,0.44,0.72,-1.29,0.09
H18,0.53,0.65,1.52,0.11,0.21,-0.13,-2.02,-0.26,-1.26,0.06
H19,1.74,2.33,0.82,0.12,-0.11,-0.04,-1.59,0.26,-0.63,0.10
H20,0.38,2.97,-0.09,0.11,0.07,0.09,-0.60,2.55,-1.95,0.03
H21,1.96,0.48,-0.51,-0.10,0.04,-0.01,5.21,-3.80,2.16,0.35

Sum of the work: 9.32 eV. Energy above the relaxed shape: 8.89 eV